Conformers (computed, gas phase, atoms numbered as in the SMILES, hydrogens last, ±0.1 kcal/mol):

**C#CCc1ccc2c(c1)[C@](F)(Br)SC[C@@H]2SC**

conformer: shape | ΔE (kcal/mol)
- 1: C2-C3-C4-C5 -14°; C14-C15-S16-C17 -76° | 0.00
- 2: C2-C3-C4-C5 179°; C14-C15-S16-C17 -77° | 0.00
- 3: C2-C3-C4-C5 10°; C14-C15-S16-C17 67° | 1.64
- 4: C2-C3-C4-C5 -91°; C14-C15-S16-C17 70° | 2.33
- 5: C2-C3-C4-C5 90°; C14-C15-S16-C17 161° | 3.78

**Cc1cc2c(c(C(=O)Nc3cnnnc3NN)c1)CCC2**

- 1: C5-C6-C7-O8 153°; C6-C7-N9-C10 -175°; C7-N9-C10-C11 137°; N14-C15-N16-N17 -7°; C15-N16-N17-H29 83°; hydrogen bond N16-H···O8 1.90 Å | 0.00
- 2: C5-C6-C7-O8 30°; C6-C7-N9-C10 -180°; C7-N9-C10-C11 -3°; N14-C15-N16-N17 -141°; C15-N16-N17-H29 84° | 0.26
- 3: C5-C6-C7-O8 -30°; C6-C7-N9-C10 174°; C7-N9-C10-C11 -16°; N14-C15-N16-N17 7°; C15-N16-N17-H29 -91° | 0.99
- 4: C5-C6-C7-O8 152°; C6-C7-N9-C10 176°; C7-N9-C10-C11 -14°; N14-C15-N16-N17 7°; C15-N16-N17-H29 -91° | 1.20
- 5: C5-C6-C7-O8 -144°; C6-C7-N9-C10 174°; C7-N9-C10-C11 -138°; N14-C15-N16-N17 8°; C15-N16-N17-H29 -83°; hydrogen bond N16-H···O8 1.89 Å | 1.35